Distorted molecules: calculated positions (Å) and forces (eV/Å, ±0.009); atoms in the order of the SMILES, hydrogens last

C/C(=C\C(N)=O)N(C)C

Energy above the relaxed shape: 2.71 eV

21
positions, forces
C -0.24 -0.20 -1.92 -2.62 -0.72 3.92
C -0.13 -0.12 -0.37 6.02 0.83 -0.94
C 1.07 0.50 0.23 -7.67 -3.84 2.31
C 2.12 1.07 -0.36 2.18 0.49 -6.83
N 2.99 1.65 0.37 1.36 0.71 3.66
O 2.39 1.05 -1.59 -0.74 -0.25 -0.32
N -0.91 -0.93 0.35 -2.02 1.37 2.02
C -2.31 -1.01 -0.12 -0.19 0.87 -0.41
C -0.88 -0.68 1.85 0.82 -9.76 -3.63
H -0.27 -1.21 -2.27 -0.52 -0.59 -0.08
H -1.11 0.39 -2.07 -0.75 0.15 -1.15
H 0.59 0.23 -2.25 3.39 2.08 -1.74
H 1.14 0.41 1.33 -0.22 0.21 -0.76
H 2.80 1.83 1.29 -0.93 0.14 2.79
H 3.74 2.16 0.13 2.39 1.30 -2.20
H -2.81 -1.83 0.41 -0.03 0.46 0.12
H -2.82 0.03 0.06 0.57 -2.13 -0.53
H -2.31 -1.32 -1.20 -0.12 0.66 0.90
H -1.62 -1.49 2.12 0.58 1.27 0.58
H -1.09 0.17 2.23 -1.31 5.98 1.95
H 0.08 -1.14 2.15 -0.20 0.77 0.34

CC/C=C\CCC(C)=O

Energy above the relaxed shape: 4.82 eV

23
positions, forces
C 2.26 -1.01 -1.00 0.76 -2.29 2.98
C 0.85 -1.63 -1.14 -2.92 1.03 -2.33
C 0.09 -1.74 0.16 -0.47 -2.40 4.55
C -1.12 -1.31 0.64 0.51 3.11 -1.93
C -1.87 -0.12 -0.20 0.33 -3.76 -0.85
C -1.67 1.20 0.40 -1.91 2.94 0.07
C -0.20 1.63 0.07 -3.31 0.32 -3.38
C 0.49 2.16 1.19 5.48 -1.81 3.91
O 0.03 1.75 -1.17 0.58 -0.52 3.49
H 2.88 -1.70 -0.09 -1.47 1.62 -2.99
H 2.19 -0.04 -0.44 0.08 -0.60 -1.31
H 2.76 -1.04 -2.00 -0.05 0.39 1.16
H 0.16 -0.89 -1.93 2.01 -2.08 2.15
H 0.72 -2.71 -1.58 0.98 1.89 0.43
H 0.59 -2.52 0.99 -0.84 1.92 -2.40
H -1.58 -1.36 1.69 1.23 -0.65 -1.58
H -2.88 -0.45 -0.26 -1.08 0.17 0.35
H -1.60 -0.13 -1.30 0.30 0.11 1.46
H -2.25 2.03 -0.39 1.09 -2.10 2.69
H -2.18 1.25 1.62 1.95 0.12 -3.64
H 0.66 1.26 2.18 -0.65 2.25 -3.23
H 1.58 2.52 0.97 -2.16 -0.40 0.36
H -0.09 2.86 1.73 -0.45 0.76 0.02